# Computed molecules in contact (gas phase, best geometry found, against the relaxed molecules far apart, from a machine-learned potential, ±0.4 kJ/mol)

pair: binding energy (kJ/mol); closest contact
- hydrogen bromide, Br with benzene, c1ccccc1: 16; H···C 2.63 Å
- CP(C)C=O with methylamine, CN: 22; O···H 2.40 Å